Geometry, computed (gas phase, Å, at the energy minimum)

CC(=O)Oc1ccc(O)cc1, C8H8O3

Rotational constants (GHz): 3.574, 0.574, 0.528

19
C8H8O3
C -0.3418 -0.0616 0.0679
H -1.5498 3.1565 1.9813
H 1.7516 -3.6268 -1.8448
H -1.0005 -1.0613 1.8344
C 0.8929 -1.3694 -1.5108
C -0.2176 2.2330 0.6056
H -0.4656 4.2746 1.1186
C 0.0899 -2.3768 0.5266
C 0.7717 -2.4786 -0.6803
C -1.0774 3.3848 1.0283
O 0.9663 2.2655 0.4224
C -0.4658 -1.1612 0.9012
H 0.4287 0.7122 -1.7744
C 0.3317 -0.1540 -1.1381
H -1.8674 3.5402 0.2971
O -0.9816 1.1155 0.4543
O 1.3018 -3.6948 -1.0004
H 0.0045 -3.2477 1.1592
H 1.4284 -1.4501 -2.4481

COc1nc[nH]c1N(C)CN, C6H12N4O

Rotational constants (GHz): 1.436, 0.925, 0.770

23
C6H12N4O
N 1.4905 0.1923 -0.0353
C -2.8509 -0.1232 -1.2870
N 0.4157 -1.3932 1.4685
O -1.4695 0.1174 -1.0394
H -1.0451 -2.6315 2.4136
H 1.2483 -1.5863 1.9947
H -3.1081 0.5018 -2.1355
C 0.3617 -0.5232 0.3947
H -3.0247 -1.1718 -1.5215
C -0.8152 -1.9175 1.6432
H 2.0839 -1.2505 -1.4285
H -3.4526 0.1465 -0.4211
C -0.9515 -0.5858 -0.0091
C 1.2956 1.6520 0.0686
H 0.4753 1.9745 -0.5812
N 1.0267 2.1233 1.3984
N -1.6759 -1.4439 0.7601
H 2.8338 0.3380 -1.6273
C 1.9050 -0.1788 -1.3880
H 0.1423 1.7626 1.7303
H 2.2161 2.1105 -0.2924
H 1.1525 0.0800 -2.1410
H 1.7458 1.8069 2.0352